# Reaction enthalpies from bond strengths, computed (isolated molecules, 298.15 K, bond dissociation enthalpies in kcal/mol, ±0.6 kcal/mol)

CCC(Cc1ccncc1)OC(C)=O + hydrogen sulfide, S → methanethiol, CS + CC(=O)OC(C)Cc1ccncc1
Broken: C-C in CCC(Cc1ccncc1)OC(C)=O 91.2, S-H in hydrogen sulfide, S 90.9
Formed: C-S in methanethiol, CS 74.4, C-H in CC(=O)OC(C)Cc1ccncc1 103.1
ΔH = 182.1 - 177.5 = 4.6 kcal/mol

COC(=O)C(CCC(C)=O)OC(C)=O + chlorine, ClCl → COC(=O)C(Cl)CCC(C)=O + CC(=O)OCl
Broken: C-O in COC(=O)C(CCC(C)=O)OC(C)=O 83.6, Cl-Cl in chlorine, ClCl 57.8
Formed: C-Cl in COC(=O)C(Cl)CCC(C)=O 76.7, O-Cl in CC(=O)OCl 47.0
ΔH = 141.4 - 123.7 = 17.7 kcal/mol

COC(COC(F)(F)F)OC(C)=O + hydrogen peroxide, OO → methyl hydroperoxide, COO + CC(=O)OC(O)COC(F)(F)F
Broken: O-C in COC(COC(F)(F)F)OC(C)=O 89.9, O-O in hydrogen peroxide, OO 50.1
Formed: O-O in methyl hydroperoxide, COO 44.1, C-O in CC(=O)OC(O)COC(F)(F)F 101.4
ΔH = 140.0 - 145.5 = -5.5 kcal/mol

COC(CS(C)(=O)=O)OC(C)=O + hydrogen, [H][H] → COC(CS(C)(=O)=O)OC=O + methane, C
Broken: C-C in COC(CS(C)(=O)=O)OC(C)=O 94.6, H-H in hydrogen, [H][H] 104.1
Formed: C-H in COC(CS(C)(=O)=O)OC=O 98.6, C-H in methane, C 104.7
ΔH = 198.7 - 203.3 = -4.6 kcal/mol